## Reaction enthalpies from bond strengths (computed, isolated molecules, 298.15 K, bond dissociation enthalpies in kJ/mol, ±2 kJ/mol)

C=C(C)C=C=CCC#N + OO (hydrogen peroxide) -> C=C(C)O + N#CCC=C=CO; broken C-C in C=C(C)C=C=CCC#N 389, O-O in OO (hydrogen peroxide) 210; formed C-O in C=C(C)O 459, C-O in N#CCC=C=CO 354; ΔH 599 - 813 = -214 kJ/mol